## Tautomers, computed (isolated molecules, 298.15 K, ±0.4 to 0.8 kcal/mol)

tautomer A	tautomer B	ΔH (A to B) (kcal/mol)	ΔG (A to B) (kcal/mol)	B at equilibrium (%)
CC1N=C(O)N=C1O	CC1NC(=O)NC1=O	-27.3	-28.0	>99
Cc1[nH]c(O)nc1O	CC1NC(=O)NC1=O	-26.7	-26.3	>99
Cc1nc(O)[nH]c1O	CC1NC(=O)NC1=O	-31.2	-30.2	>99
Cc1[nH]c(=O)[nH]c1O	CC1NC(=O)NC1=O	-22.5	-21.8	>99
CC(C)c1cc(Cc2ccccc2)[nH]n1	CC(C)c1cc(Cc2ccccc2)n[nH]1	0.2	0.3	39
CC(C)C(CCN)=C(O)O	CC(C)C(CCN)C(=O)O	-20.2	-19.7	>99
CC(O)=CNC(Oc1ccccc1)C(=O)O	CC(=O)CNC(Oc1ccccc1)C(=O)O	-5.9	-6.0	>99
CC(=O)CNC(Oc1ccccc1)=C(O)O	CC(=O)CNC(Oc1ccccc1)C(=O)O	-20.5	-20.3	>99
C=C(O)CNC(Oc1ccccc1)=C(O)O	CC(=O)CNC(Oc1ccccc1)C(=O)O	-34.0	-33.9	>99
C=C(O)CNC(Oc1ccccc1)C(=O)O	CC(=O)CNC(Oc1ccccc1)C(=O)O	-11.5	-11.9	>99
CSC=C(O)C(=O)Cc1ccc(C(F)(F)F)cc1	CSCC(=O)C(=O)Cc1ccc(C(F)(F)F)cc1	-3.8	-4.2	>99
CSCC(=O)C(O)=Cc1ccc(C(F)(F)F)cc1	CSCC(=O)C(=O)Cc1ccc(C(F)(F)F)cc1	-1.0	-1.3	89
CSC=C(O)C(O)=Cc1ccc(C(F)(F)F)cc1	CSCC(=O)C(=O)Cc1ccc(C(F)(F)F)cc1	-11.2	-11.2	>99
C=C(O)NC1CCC(c2ccc(F)cc2)CC1	CC(=O)NC1CCC(c2ccc(F)cc2)CC1	-25.9	-26.9	>99
CC(O)=NC1CCC(c2ccc(F)cc2)CC1	CC(=O)NC1CCC(c2ccc(F)cc2)CC1	-12.7	-13.2	>99